## Conformers, computed (gas phase, atoms numbered as in the SMILES, hydrogens last, machine-learned potential, ±0.1 kcal/mol)

### CN(C)[C@]12CCCN[C@H]1[C@@H](F)CCC2

conformer	shape	relative energy (kcal/mol)
1	C1-N2-C4-C5 52°	0.00
2	C1-N2-C4-C5 72°	2.99
3	C1-N2-C4-C5 -69°	3.92
4	C1-N2-C4-C5 52°	4.64
5	C1-N2-C4-C5 -71°	5.62

### FC(F)(F)CNc1cccc(Br)c1

conformer	shape	relative energy (kcal/mol)
1	F1-C2-C5-N6 63°; C2-C5-N6-C7 -79°; C5-N6-C7-C8 164°	0.00
2	F1-C2-C5-N6 -176°; C2-C5-N6-C7 -79°; C5-N6-C7-C8 -19°	0.06
3	F1-C2-C5-N6 61°; C2-C5-N6-C7 104°; C5-N6-C7-C8 -23°	0.10
4	F1-C2-C5-N6 -55°; C2-C5-N6-C7 178°; C5-N6-C7-C8 -165°	0.25
5	F1-C2-C5-N6 -65°; C2-C5-N6-C7 179°; C5-N6-C7-C8 -16°	0.37

### CC(C)(C)[C@H]1CN(CO)CCO1

conformer	shape	relative energy (kcal/mol)
1	C1-C2-C5-C6 -63°; C6-N7-C8-O9 -168°; N7-C8-O9-H27 54°; C2 on C5 equatorial; C8 on N7 equatorial	0.00
2	C1-C2-C5-C6 60°; C6-N7-C8-O9 -68°; N7-C8-O9-H27 -54°; C2 on C5 equatorial; C8 on N7 equatorial	0.02
3	C1-C2-C5-C6 178°; C6-N7-C8-O9 63°; N7-C8-O9-H27 -178°; C2 on C5 equatorial; C8 on N7 equatorial	1.04
4	C1-C2-C5-C6 178°; C6-N7-C8-O9 159°; N7-C8-O9-H27 -48°; C2 on C5 equatorial; C8 on N7 axial	2.84
5	C1-C2-C5-C6 59°; C6-N7-C8-O9 -69°; N7-C8-O9-H27 -179°; C2 on C5 equatorial; C8 on N7 axial	3.17

### CC#C/C=C\c1cccc(CC#N)c1

conformer	shape	relative energy (kcal/mol)
1	C4-C5-C6-C7 173°; C9-C10-C11-C12 -179°	0.00
2	C4-C5-C6-C7 165°; C9-C10-C11-C12 -20°	1.83
3	C4-C5-C6-C7 5°; C9-C10-C11-C12 179°	1.87
4	C4-C5-C6-C7 17°; C9-C10-C11-C12 -168°	2.04

### CCO[C@H]1CCCC[C@H](Cl)C1

conformer	shape	relative energy (kcal/mol)
1	C1-C2-O3-C4 -179°; C2-O3-C4-C5 163°	0.00
2	C1-C2-O3-C4 178°; C2-O3-C4-C5 154°	0.05
3	C1-C2-O3-C4 173°; C2-O3-C4-C5 65°	0.55
4	C1-C2-O3-C4 -178°; C2-O3-C4-C5 84°	0.82
5	C1-C2-O3-C4 175°; C2-O3-C4-C5 155°	1.00

### COC(=O)[C@H](N)CN

conformer	shape	relative energy (kcal/mol)
1	C1-O2-C3-O4 1°; O2-C3-C5-N6 -161°; C3-C5-N6-H13 75°; C3-C5-C7-N8 -177°; C5-C7-N8-H17 69°	0.00
2	C1-O2-C3-O4 0°; O2-C3-C5-N6 -47°; C3-C5-N6-H13 45°; C3-C5-C7-N8 64°; C5-C7-N8-H17 -82°	0.01
3	C1-O2-C3-O4 1°; O2-C3-C5-N6 -164°; C3-C5-N6-H13 -37°; C3-C5-C7-N8 -173°; C5-C7-N8-H17 -57°	0.08
4	C1-O2-C3-O4 0°; O2-C3-C5-N6 -51°; C3-C5-N6-H13 173°; C3-C5-C7-N8 -69°; C5-C7-N8-H17 75°	1.75
5	C1-O2-C3-O4 -2°; O2-C3-C5-N6 -54°; C3-C5-N6-H13 -174°; C3-C5-C7-N8 -177°; C5-C7-N8-H17 -163°	1.77